Isomers of C4H10OSi, calculated (isolated molecules, 298.15 K, ±0.16 kcal/mol):

isomer: ΔH relative to the lowest isomer listed (kcal/mol)
- OC/C=C/C[SiH3]: 0.0
- OC/C=C\C[SiH3]: 1.2